**Effects of one substituent, computed (isolated molecules, 298.15 K, ±0.5 kcal/mol)**

**Bond dissociation enthalpy**

{"substituent": "methoxycarbonyl", "molecule": "COC(=O)CC(=O)c1cccc(OC(C)=O)c1", "product": "COC(=O)CC(=O)c1cc[c]c(OC(C)=O)c1 + [H]", "bond_dissociation_enthalpy_kcal_per_mol": 113.8}
{"substituent": "amino", "molecule": "CC(=O)Oc1cccc(C(=O)CN)c1", "product": "CC(=O)Oc1[c]ccc(C(=O)CN)c1 + [H]", "bond_dissociation_enthalpy_kcal_per_mol": 113.8}
{"substituent": "methylthio", "molecule": "CSCC(=O)c1cccc(OC(C)=O)c1", "product": "CSCC(=O)c1cc[c]c(OC(C)=O)c1 + [H]", "bond_dissociation_enthalpy_kcal_per_mol": 114.0}
{"substituent": "formyl", "molecule": "CC(=O)Oc1cccc(C(=O)CC=O)c1", "product": "CC(=O)Oc1[c]ccc(C(=O)CC=O)c1 + [H]", "bond_dissociation_enthalpy_kcal_per_mol": 114.0}
{"substituent": "cyano", "molecule": "CC(=O)Oc1cccc(C(=O)CC#N)c1", "product": "CC(=O)Oc1[c]ccc(C(=O)CC#N)c1 + [H]", "bond_dissociation_enthalpy_kcal_per_mol": 114.3}

{"substituent": "H", "molecule": "C[Si](C)(C)C(=O)CCC=O", "product": "[CH2]C(=O)[Si](C)(C)C + [CH2]C=O", "bond_dissociation_enthalpy_kcal_per_mol": 77.4}
{"substituent": "trimethylsilyl", "molecule": "C[Si](C)(C)C(=O)CCC(=O)[Si](C)(C)C", "product": "[CH2]C(=O)[Si](C)(C)C + [CH2]C(=O)[Si](C)(C)C", "bond_dissociation_enthalpy_kcal_per_mol": 78.1}
{"substituent": "methylsulfinyl", "molecule": "CS(=O)C(=O)CCC(=O)[Si](C)(C)C", "product": "[CH2]C(=O)S(C)=O + [CH2]C(=O)[Si](C)(C)C", "bond_dissociation_enthalpy_kcal_per_mol": 79.7}
{"substituent": "bromo", "molecule": "C[Si](C)(C)C(=O)CCC(=O)Br", "product": "[CH2]C(=O)[Si](C)(C)C + [CH2]C(=O)Br", "bond_dissociation_enthalpy_kcal_per_mol": 79.9}
{"substituent": "trifluoromethoxy", "molecule": "C[Si](C)(C)C(=O)CCC(=O)OC(F)(F)F", "product": "[CH2]C(=O)[Si](C)(C)C + [CH2]C(=O)OC(F)(F)F", "bond_dissociation_enthalpy_kcal_per_mol": 80.7}

**Deprotonation enthalpy**

{"substituent": "trifluoromethyl", "molecule": "CCC(N)C(=O)OCC(F)(F)F", "product": "CC[C-](N)C(=O)OCC(F)(F)F", "deprotonation_enthalpy_kcal_per_mol": 361.4}
{"substituent": "acetoxy", "molecule": "CCC(N)C(=O)OCOC(C)=O", "product": "CC[C-](N)C(=O)OCOC(C)=O", "deprotonation_enthalpy_kcal_per_mol": 362.6}
{"substituent": "aminomethyl", "molecule": "CCC(N)C(=O)OCCN", "product": "CC[C-](N)C(=O)OCCN", "deprotonation_enthalpy_kcal_per_mol": 367.0}
{"substituent": "mercapto", "molecule": "CCC(N)C(=O)OCS", "product": "CC[C-](N)C(=O)OCS", "deprotonation_enthalpy_kcal_per_mol": 367.8}
{"substituent": "H", "molecule": "CCC(N)C(=O)OC", "product": "CC[C-](N)C(=O)OC", "deprotonation_enthalpy_kcal_per_mol": 372.4}